# Enthalpies of isomers, computed (gas phase, 298.15 K, ±0.008 eV)

## C4H7NO3

| isomer | relative enthalpy (eV) |
| --- | --- |
| CO[C@H]1O[C@@H]1C(N)=O | 0.000 |
| CO[C@H]1O[C@H]1C(N)=O | 0.024 |

## C11H18F3NO2S

| isomer | relative enthalpy (eV) |
| --- | --- |
| O=S(=O)([C@H]1CCNC1)[C@@H]1CC[C@@H](C(F)(F)F)CC1 | 0.000 |
| O=S(=O)([C@H]1CCNC1)[C@@H]1CC[C@H](C(F)(F)F)CC1 | 0.113 |

## C7H11NS

| isomer | relative enthalpy (eV) |
| --- | --- |
| C=C/C=C/S[C@H](N)C=C | 0.000 |
| C=C/C=C\S[C@H](N)C=C | 0.003 |